**Deprotonation enthalpies, calculated (isolated molecules, 298.15 K, from a machine-learned potential, ±0.02 eV)**

O=C(NCF)OCF

| ion formed | atom | deprotonation enthalpy (eV) |
| --- | --- | --- |
| O=C([N-]CF)OCF | N | 15.019 |

O=C(NCF)OCO

| ion formed | atom | deprotonation enthalpy (eV) |
| --- | --- | --- |
| O=C([N-]CF)OCO | N | 15.040 |

O=C(NCF)OCS

| ion formed | atom | deprotonation enthalpy (eV) |
| --- | --- | --- |
| O=C(NCF)OC[S-] | S | 14.549 |
| O=C([N-]CF)OCS | N | 15.062 |

O=C(NCO)OCCO

| ion formed | atom | deprotonation enthalpy (eV) |
| --- | --- | --- |
| O=C([N-]CO)OCCO | N | 15.028 |
| O=C(NC[O-])OCCO | O | 15.516 |
| O=C(NCO)OCC[O-] | O | 16.020 |